Bond dissociation enthalpies (calculated, gas phase, 298.15 K, ±0.02 eV)

**N#Cc1ccc(C(C#N)CCCl)cc1**

{"bond": "C-C", "radicals_formed": "[C]#N + N#CC(CCCl)c1cc[c]cc1", "bond_dissociation_enthalpy_ev": 5.773}
{"bond": "C-C", "radicals_formed": "N#Cc1cc[c]cc1 + N#C[CH]CCCl", "bond_dissociation_enthalpy_ev": 4.116}
{"bond": "C-C", "radicals_formed": "N#Cc1ccc([CH]CCCl)cc1 + [C]#N", "bond_dissociation_enthalpy_ev": 4.619}
{"bond": "C-C", "radicals_formed": "N#C[CH]c1ccc(C#N)cc1 + [CH2]CCl", "bond_dissociation_enthalpy_ev": 3.108}
{"bond": "C-C", "radicals_formed": "[CH2]C(C#N)c1ccc(C#N)cc1 + [CH2]Cl", "bond_dissociation_enthalpy_ev": 3.953}
{"bond": "C-Cl", "radicals_formed": "[CH2]CC(C#N)c1ccc(C#N)cc1 + chlorine atom ([Cl])", "bond_dissociation_enthalpy_ev": 3.694}
{"bond": "C-H", "radicals_formed": "N#Cc1[c]cc(C(C#N)CCCl)cc1 + hydrogen atom ([H])", "bond_dissociation_enthalpy_ev": 4.979}
{"bond": "C-H", "radicals_formed": "N#Cc1c[c]c(C(C#N)CCCl)cc1 + hydrogen atom ([H])", "bond_dissociation_enthalpy_ev": 4.927}
{"bond": "C-H", "radicals_formed": "N#C[C](CCCl)c1ccc(C#N)cc1 + hydrogen atom ([H])", "bond_dissociation_enthalpy_ev": 3.569}
{"bond": "C-H", "radicals_formed": "N#Cc1ccc(C(C#N)[CH]CCl)cc1 + hydrogen atom ([H])", "bond_dissociation_enthalpy_ev": 4.371}
{"bond": "C-H", "radicals_formed": "N#Cc1ccc(C(C#N)C[CH]Cl)cc1 + hydrogen atom ([H])", "bond_dissociation_enthalpy_ev": 4.245}

**C#CC(CBr)C(=O)NCC(N)=O**

{"bond": "C-C", "radicals_formed": "[C]#C + NC(=O)CNC(=O)[CH]CBr", "bond_dissociation_enthalpy_ev": 5.069}
{"bond": "C-C", "radicals_formed": "C#C[CH]C(=O)NCC(N)=O + [CH2]Br", "bond_dissociation_enthalpy_ev": 3.229}
{"bond": "C-Br", "radicals_formed": "C#CC([CH2])C(=O)NCC(N)=O + bromine atom ([Br])", "bond_dissociation_enthalpy_ev": 3.088}
{"bond": "C-C", "radicals_formed": "C#C[CH]CBr + NC(=O)CN[C]=O", "bond_dissociation_enthalpy_ev": 3.308}
{"bond": "C-N", "radicals_formed": "C#CC([C]=O)CBr + [NH]CC(N)=O", "bond_dissociation_enthalpy_ev": 4.334}
{"bond": "C-N", "radicals_formed": "C#CC(CBr)C([NH])=O + [CH2]C(N)=O", "bond_dissociation_enthalpy_ev": 4.235}
{"bond": "C-C", "radicals_formed": "C#CC(CBr)C(=O)N[CH2] + N[C]=O", "bond_dissociation_enthalpy_ev": 3.561}
{"bond": "C-N", "radicals_formed": "C#CC(CBr)C(=O)NC[C]=O + amino radical ([NH2])", "bond_dissociation_enthalpy_ev": 4.417}
{"bond": "C-H", "radicals_formed": "[C]#CC(CBr)C(=O)NCC(N)=O + hydrogen atom ([H])", "bond_dissociation_enthalpy_ev": 5.808}
{"bond": "C-H", "radicals_formed": "C#C[C](CBr)C(=O)NCC(N)=O + hydrogen atom ([H])", "bond_dissociation_enthalpy_ev": 3.594}
{"bond": "C-H", "radicals_formed": "C#CC([CH]Br)C(=O)NCC(N)=O + hydrogen atom ([H])", "bond_dissociation_enthalpy_ev": 4.388}
{"bond": "N-H", "radicals_formed": "C#CC(CBr)C(=O)[N]CC(N)=O + hydrogen atom ([H])", "bond_dissociation_enthalpy_ev": 4.841}
{"bond": "C-H", "radicals_formed": "C#CC(CBr)C(=O)N[CH]C(N)=O + hydrogen atom ([H])", "bond_dissociation_enthalpy_ev": 3.715}
{"bond": "N-H", "radicals_formed": "C#CC(CBr)C(=O)NCC([NH])=O + hydrogen atom ([H])", "bond_dissociation_enthalpy_ev": 4.952}